**Enthalpies of isomers of C8H10O2S, calculated (gas phase, 298.15 K, machine-learned potential, ±0.9 kJ/mol)**

| isomer | ΔH relative to the lowest isomer listed (kJ/mol) |
| --- | --- |
| O[C@H](C[C@@H]1CO1)c1cccs1 | 0.0 |
| O[C@H](C[C@H]1CO1)c1cccs1 | 0.5 |